## Calculated torsional energies (gas phase, the rest relaxed at each angle, atoms numbered as in the SMILES, hydrogens last, ±0.1 kcal/mol)

### C=C/C=N/Cl

C1-C2-C3-N4 angle (degrees)	torsional energy (kcal/mol)
-150	1.7
-120	5.6
-90	6.9
-60	4.7
-30	3.2
0	3.1
30	3.2
60	4.7
90	6.9
120	5.6
150	1.7
180	0.0

### CCOC(C)=S

C1-C2-O3-C4 angle (degrees)	torsional energy (kcal/mol)
-150	0.8
-120	1.6
-90	0.8
-60	2.8
-30	6.4
0	10.0
30	6.4
60	2.8
90	0.8
120	1.6
150	0.8
180	0.0

### ethanol (CCO)

C1-C2-O3-H9 angle (degrees)	torsional energy (kcal/mol)
-150	0.5
-120	1.1
-90	0.6
-60	0.1
-30	0.7
0	1.2
30	0.7
60	0.1
90	0.6
120	1.1
150	0.5
180	0.0

### O=[N+]([O-])[C@@H]1C=COC1

O1-N2-C4-C5 angle (degrees)	torsional energy (kcal/mol)
-150	0.9
-120	0.4
-90	0.0
-60	0.2
-30	0.3
0	0.5
30	0.9
60	0.4
90	0.0
120	0.2
150	0.3
180	0.5

### Nc1ccc(-c2cnc[nH]2)cc1

C4-C5-C6-C7 angle (degrees)	torsional energy (kcal/mol)
-150	0.0
-120	0.9
-90	2.0
-60	0.9
-30	0.0
0	0.4
30	0.0
60	0.9
90	2.0
120	0.9
150	0.0
180	0.4